## Calculated bonds broken and formed (gas phase, 298.15 K, bond dissociation enthalpies in kJ/mol, machine-learned potential, ±3 kJ/mol)

COC(=O)c1cccc(C(=O)NCBr)c1 + N (ammonia) → NC(=O)c1cccc(C(=O)NCBr)c1 + CO (methanol)
Broken: C-O in COC(=O)c1cccc(C(=O)NCBr)c1 423, N-H in N (ammonia) 449
Formed: C-N in NC(=O)c1cccc(C(=O)NCBr)c1 413, O-H in CO (methanol) 438
ΔH = 872 - 851 = 21 kJ/mol